Distorted molecules: calculated positions (Å), displacements from the relaxed shape (Å), forces (eV/Å, ±0.009) and work on the way back, half of force times distance (eV); atoms in the order of the SMILES, hydrogens last

O=C[C@@H](F)CC(F)(F)F

Positions:
O1 1.42 2.13 -0.71
C2 0.80 1.36 -1.38
C3 -0.18 0.35 -0.79
F4 -0.41 -0.62 -1.75
C5 0.29 -0.20 0.50
C6 -0.67 -1.01 1.27
F7 -1.18 -2.05 0.61
F8 -1.70 -0.21 1.60
F9 -0.15 -1.47 2.41
H10 0.87 1.33 -2.48
H11 -1.12 0.86 -0.60
H12 1.18 -0.95 0.24
H13 0.76 0.53 1.10

Displacements:
O1 0.00 0.00 0.00
C2 0.00 0.00 0.00
C3 0.00 0.00 0.00
F4 0.00 0.00 0.00
C5 -0.08 0.06 0.02
C6 0.00 0.00 0.00
F7 0.00 0.00 0.00
F8 0.00 0.00 0.00
F9 0.00 0.00 0.00
H10 0.00 0.00 0.00
H11 0.00 0.00 0.00
H12 0.00 0.00 0.00
H13 0.00 0.00 0.00

Forces:
O1 -0.01 -0.02 -0.01
C2 0.04 -0.03 0.06
C3 -0.85 0.74 -0.37
F4 0.12 -0.05 0.23
C5 3.71 -3.50 -1.32
C6 -0.90 0.19 0.46
F7 0.19 0.10 -0.03
F8 -0.56 -0.05 0.32
F9 0.09 0.06 -0.19
H10 -0.02 0.00 0.03
H11 -0.13 0.15 -0.32
H12 -1.72 1.51 0.54
H13 0.04 0.90 0.61

Work:
O1 0.00
C2 0.00
C3 0.00
F4 0.00
C5 0.27
C6 0.00
F7 0.00
F8 0.00
F9 0.00
H10 0.00
H11 0.00
H12 0.00
H13 0.00

Sum of the work: 0.27 eV. Energy above the relaxed shape: 0.31 eV

FC[C@@H](c1ccccc1)c1ccc(F)cc1

Positions:
F1 1.74 -2.12 -1.96
C2 1.06 -2.02 -0.79
C3 0.03 -0.92 -0.81
C4 -0.77 -0.93 0.50
C5 -0.32 -0.37 1.64
C6 -1.06 -0.42 2.81
C7 -2.22 -1.11 2.84
C8 -2.75 -1.68 1.66
C9 -1.98 -1.60 0.52
C10 0.63 0.50 -1.08
C11 -0.25 1.56 -1.21
C12 0.21 2.86 -1.40
C13 1.62 3.06 -1.52
F14 2.06 4.31 -1.72
C15 2.50 2.00 -1.38
C16 2.01 0.73 -1.18
H17 1.80 -1.79 0.00
H18 0.53 -2.96 -0.53
H19 -0.63 -1.08 -1.65
H20 0.67 0.21 1.59
H21 -0.65 0.05 3.74
H22 -2.83 -1.18 3.76
H23 -3.64 -2.17 1.72
H24 -2.36 -2.04 -0.40
H25 -1.29 1.41 -1.08
H26 -0.42 3.70 -1.49
H27 3.57 2.21 -1.47
H28 2.67 -0.09 -1.10

Displacements:
F1 0.02 0.02 0.00
C2 0.00 -0.02 -0.04
C3 -0.01 -0.04 0.01
C4 0.00 0.00 0.04
C5 -0.03 -0.03 0.01
C6 -0.04 0.01 -0.01
C7 0.02 0.00 0.00
C8 -0.03 0.01 -0.02
C9 0.01 0.00 0.02
C10 0.00 0.01 -0.01
C11 -0.01 -0.02 -0.02
C12 -0.02 0.00 0.01
C13 0.02 0.01 -0.02
F14 -0.01 0.01 -0.02
C15 0.00 -0.01 0.00
C16 0.01 0.01 -0.01
H17 0.00 0.02 -0.02
H18 -0.03 -0.01 0.01
H19 0.00 0.04 0.00
H20 0.02 0.01 -0.03
H21 -0.02 0.02 0.02
H22 -0.03 -0.01 0.00
H23 0.03 0.04 0.03
H24 0.01 0.02 0.01
H25 0.02 0.00 0.03
H26 0.01 -0.01 0.01
H27 0.01 0.01 0.00
H28 -0.03 0.00 0.01

Forces:
F1 0.14 -0.27 -0.75
C2 -0.35 0.09 1.57
C3 0.46 1.73 0.09
C4 -0.16 -0.94 -1.92
C5 2.88 2.16 0.45
C6 2.00 1.02 1.47
C7 -2.88 -0.98 0.39
C8 2.99 1.50 1.19
C9 -0.84 -0.41 -0.78
C10 0.05 -1.36 0.20
C11 0.39 0.96 0.21
C12 2.17 -0.46 -0.32
C13 -1.65 -0.51 0.36
F14 0.15 -0.19 0.01
C15 0.62 1.42 -0.38
C16 -1.03 -0.08 0.11
H17 -0.25 -0.31 -0.17
H18 0.52 0.18 -0.31
H19 -0.36 -0.28 -0.04
H20 -1.68 -0.97 0.30
H21 -0.45 -0.43 -0.90
H22 0.60 0.11 -0.69
H23 -2.40 -1.33 -0.16
H24 0.05 -0.01 -0.01
H25 -0.71 -0.23 -0.03
H26 -0.60 0.50 -0.03
H27 -0.37 -0.24 0.07
H28 0.69 -0.66 0.07

Work:
F1 0.00
C2 0.03
C3 0.04
C4 0.04
C5 0.07
C6 0.04
C7 0.03
C8 0.05
C9 0.01
C10 0.01
C11 0.01
C12 0.02
C13 0.02
F14 0.00
C15 0.01
C16 0.01
H17 0.00
H18 0.01
H19 0.01
H20 0.03
H21 0.01
H22 0.01
H23 0.06
H24 0.00
H25 0.01
H26 0.01
H27 0.00
H28 0.01

Sum of the work: 0.55 eV. Energy above the relaxed shape: 0.54 eV

CC(=O)OCC(O)(O)c1ccc(C)cc1

Positions:
C1 3.60 -1.09 -1.59
C2 2.93 0.27 -1.44
O3 3.53 1.29 -1.24
O4 1.58 0.18 -1.63
C5 0.93 1.37 -1.57
C6 0.46 1.70 -0.14
O7 1.49 1.70 0.77
O8 -0.12 2.95 -0.30
C9 -0.53 0.66 0.38
C10 -0.16 -0.36 1.24
C11 -1.07 -1.29 1.65
C12 -2.37 -1.31 1.23
C13 -3.43 -2.25 1.68
C14 -2.78 -0.26 0.34
C15 -1.88 0.72 -0.08
H16 3.26 -1.73 -0.72
H17 4.65 -1.00 -1.54
H18 3.30 -1.59 -2.46
H19 1.53 2.17 -1.96
H20 0.03 1.26 -2.21
H21 2.34 2.06 0.26
H22 -0.46 3.19 0.61
H23 0.88 -0.38 1.57
H24 -0.78 -2.04 2.36
H25 -2.88 -3.22 2.01
H26 -4.19 -2.46 0.92
H27 -3.95 -1.90 2.61
H28 -3.77 -0.22 -0.01
H29 -2.18 1.56 -0.76

Displacements:
C1 0.01 0.02 -0.03
C2 -0.03 0.03 0.02
O3 -0.02 0.02 -0.01
O4 -0.05 0.02 0.01
C5 0.03 -0.02 0.00
C6 0.00 0.01 0.00
O7 -0.05 -0.01 0.03
O8 0.01 -0.02 -0.03
C9 0.01 -0.01 0.01
C10 -0.01 -0.01 0.00
C11 0.01 0.01 -0.01
C12 0.03 -0.05 0.01
C13 -0.02 0.02 -0.02
C14 0.00 -0.03 -0.01
C15 -0.02 0.00 -0.01
H16 0.03 0.00 0.02
H17 -0.02 0.01 -0.03
H18 0.00 0.00 0.03
H19 0.01 -0.04 -0.02
H20 0.00 0.00 -0.01
H21 0.04 -0.02 -0.02
H22 0.01 -0.02 0.01
H23 0.01 0.01 -0.02
H24 -0.01 0.05 0.03
H25 0.05 -0.02 0.04
H26 -0.04 0.01 -0.01
H27 -0.01 0.00 0.03
H28 0.03 -0.04 -0.01
H29 -0.02 0.05 -0.02

Forces:
C1 -1.48 0.23 2.40
C2 0.13 -1.65 -0.80
O3 -0.14 0.46 0.28
O4 2.33 -1.68 0.19
C5 -2.62 1.25 -0.03
C6 -0.16 -1.08 -0.80
O7 3.71 1.33 -1.26
O8 -1.05 1.09 1.90
C9 -1.37 0.28 -0.66
C10 1.08 1.06 -0.58
C11 -0.25 -1.22 0.92
C12 -1.47 2.17 -1.67
C13 0.90 -1.74 2.10
C14 1.74 -0.27 0.61
C15 0.76 0.41 -0.02
H16 0.31 0.67 -0.85
H17 1.11 0.28 0.02
H18 -0.51 -0.51 -1.28
H19 0.31 0.51 -0.03
H20 0.47 0.20 0.44
H21 -2.64 -1.05 1.73
H22 0.52 -0.18 -1.68
H23 -0.35 -0.12 0.07
H24 0.27 -0.27 0.16
H25 -1.25 1.18 -0.68
H26 0.23 -0.08 0.03
H27 0.46 -0.15 -0.97
H28 -1.25 -0.06 -0.32
H29 0.20 -1.09 0.77

Work:
C1 0.04
C2 0.03
O3 0.00
O4 0.07
C5 0.05
C6 0.01
O7 0.12
O8 0.04
C9 0.01
C10 0.01
C11 0.01
C12 0.08
C13 0.05
C14 0.00
C15 0.01
H16 0.00
H17 0.01
H18 0.02
H19 0.01
H20 0.00
H21 0.06
H22 0.00
H23 0.00
H24 0.01
H25 0.06
H26 0.01
H27 0.02
H28 0.02
H29 0.04

Sum of the work: 0.79 eV. Energy above the relaxed shape: 0.80 eV